**Reaction enthalpies from bond strengths, computed (isolated molecules, 298.15 K, bond dissociation enthalpies in kJ/mol, ±2 kJ/mol)**

CS(=O)(=O)CNCS + C -> CS + CNCS(C)(=O)=O; broken S-C in CS(=O)(=O)CNCS 285, C-H in C 438; formed S-C in CS 311, C-H in CNCS(C)(=O)=O 387; ΔH 723 - 698 = 25 kJ/mol

CC(C)c1cc(CO)cc(S(C)(=O)=O)c1 + C -> CC(C)C + CS(=O)(=O)c1cccc(CO)c1; broken C-C in CC(C)c1cc(CO)cc(S(C)(=O)=O)c1 426, C-H in C 438; formed C-C in CC(C)C 369, C-H in CS(=O)(=O)c1cccc(CO)c1 473; ΔH 864 - 842 = 22 kJ/mol

C#CCOC(=O)C(O)C(C)=O + [H][H] -> COC(=O)C(O)C(C)=O + C#C; broken C-C in C#CCOC(=O)C(O)C(C)=O 508, H-H in [H][H] 435; formed C-H in COC(=O)C(O)C(C)=O 418, C-H in C#C 557; ΔH 943 - 975 = -32 kJ/mol